Calculated reaction enthalpies from bond strengths (gas phase, 298.15 K, bond dissociation enthalpies in kcal/mol, machine-learned potential, ±0.5 kcal/mol):

CC#CC(=O)O + water, O -> hydrogen peroxide, OO + CC#CC=O: ΔH 86.2 kcal/mol
  broken: O-C in CC#CC(=O)O 105.5, O-H in water, O 118.6
  formed: O-O in hydrogen peroxide, OO 50.1, C-H in CC#CC=O 87.8

CC(=O)c1ccc(C(F)(F)F)cn1 + chlorine, ClCl -> FC(F)(F)c1ccc(Cl)nc1 + acetyl chloride, CC(=O)Cl: ΔH -25.3 kcal/mol
  broken: C-C in CC(=O)c1ccc(C(F)(F)F)cn1 93.8, Cl-Cl in chlorine, ClCl 57.8
  formed: C-Cl in FC(F)(F)c1ccc(Cl)nc1 92.7, C-Cl in acetyl chloride, CC(=O)Cl 84.2